Computed positions (Å) and forces (eV/Å, ±0.009), distorted molecules. Atoms in the order of the SMILES, hydrogens last

**CC#CC[C@](N)(O)[C@H]1CO1**

Energy above the relaxed shape: 0.779 eV

{"atoms": ["C", "C", "C", "C", "C", "N", "O", "C", "C", "O", "H", "H", "H", "H", "H", "H", "H", "H", "H", "H", "H"],
 "positions": [[2.092, -2.238, -1.9], [1.409, -1.656, -0.749], [0.837, -1.181, 0.2], [0.167, -0.596, 1.359], [-0.886, 0.453, 1.004], [-1.389, 1.013, 2.24], [-1.772, -0.34, 0.318], [-0.288, 1.597, 0.213], [-0.217, 1.559, -1.238], [-1.247, 2.317, -0.573], [1.825, -1.711, -2.815], [1.82, -3.285, -2.023], [3.172, -2.18, -1.78], [-0.334, -1.38, 1.931], [0.898, -0.129, 2.019], [-2.046, 1.756, 2.036], [-1.895, 0.3, 2.751], [-2.397, 0.497, -0.18], [0.401, 2.224, 0.766], [0.523, 2.163, -1.744], [-0.567, 0.675, -1.751]],
 "forces": [[0.015, -0.007, -0.027], [-0.002, -0.001, -0.001], [0.009, 0.041, 0.038], [0.858, 0.304, 0.513], [1.575, -0.741, 1.194], [-0.124, 0.14, -0.051], [-4.219, 4.309, -3.345], [-0.175, -0.162, -0.123], [0.003, -0.031, 0.027], [-0.168, -0.051, -0.01], [0.002, -0.011, 0.014], [-0.001, 0.015, 0.004], [-0.005, -0.003, -0.004], [-0.019, 0.065, -0.017], [0.123, -0.106, 0.038], [-0.03, 0.034, 0.022], [0.007, -0.005, -0.018], [2.163, -3.748, 1.746], [-0.02, -0.023, 0.024], [0.006, 0.004, -0.013], [0.002, -0.023, -0.008]]}

**O=[N+]([O-])/C=C\Br**

Energy above the relaxed shape: 0.216 eV

{"atoms": ["O", "N", "O", "C", "C", "Br", "H", "H"],
 "positions": [[0.361, -0.964, -1.519], [-0.56, -0.492, -0.977], [-1.761, -0.419, -1.407], [-0.434, 0.107, 0.334], [0.738, 0.392, 0.878], [2.423, 0.245, 0.166], [-1.372, 0.266, 0.809], [0.716, 0.84, 1.908]],
 "forces": [[2.347, -1.445, -1.825], [-4.92, 1.753, 1.2], [2.025, -0.348, 0.274], [0.498, -0.476, -0.451], [-0.209, 0.946, 1.924], [0.504, -0.033, -0.093], [-0.358, 0.119, 0.216], [0.115, -0.516, -1.244]]}

**CCc1nccc(C(F)(F)F)n1**

Energy above the relaxed shape: 0.392 eV

{"atoms": ["C", "C", "C", "N", "C", "C", "C", "C", "F", "F", "F", "N", "H", "H", "H", "H", "H", "H", "H"],
 "positions": [[1.503, -2.474, 0.035], [1.81, -1.068, 0.548], [0.826, -0.086, -0.004], [1.08, 0.414, -1.223], [0.179, 1.252, -1.726], [-0.98, 1.606, -1.044], [-1.138, 1.024, 0.198], [-2.348, 1.304, 1.061], [-3.2, 2.13, 0.445], [-3.008, 0.183, 1.344], [-1.998, 1.873, 2.213], [-0.326, 0.252, 0.688], [2.231, -3.188, 0.415], [0.512, -2.79, 0.357], [1.536, -2.496, -1.053], [2.808, -0.768, 0.235], [1.753, -1.042, 1.634], [0.391, 1.656, -2.707], [-1.706, 2.287, -1.457]],
 "forces": [[-0.048, -0.052, 0.008], [-0.347, 0.097, 0.215], [-1.22, 1.053, -0.519], [0.336, -0.608, 0.77], [-0.744, 0.471, 0.005], [0.219, 0.417, -1.034], [-3.652, 3.383, -2.021], [-0.311, 0.208, 0.005], [-0.058, 0.031, 0.011], [0.002, -0.019, 0.003], [0.014, -0.011, -0.011], [5.793, -5.028, 2.579], [-0.002, 0.016, 0.012], [0.017, -0.003, -0.012], [0.003, 0.008, 0.001], [-0.045, 0.053, -0.014], [0.019, -0.023, 0.044], [-0.011, -0.004, 0.01], [0.036, 0.008, -0.053]]}

**C#CCCC(=O)O/N=C/C(=C)C**

Energy above the relaxed shape: 1.166 eV

{"atoms": ["C", "C", "C", "C", "C", "O", "O", "N", "C", "C", "C", "C", "H", "H", "H", "H", "H", "H", "H", "H", "H", "H", "H"],
 "positions": [[-0.982, -4.554, -1.039], [-1.263, -3.82, -0.143], [-1.549, -2.894, 0.891], [-0.837, -1.537, 0.654], [-1.223, -0.534, 1.775], [-1.79, -0.88, 2.749], [-0.698, 0.747, 1.666], [0.066, 0.952, 0.421], [0.357, 2.165, 0.483], [1.299, 2.624, -0.604], [1.662, 3.937, -0.608], [1.6, 1.74, -1.733], [-0.7, -5.223, -1.809], [-1.13, -3.242, 1.847], [-2.616, -2.786, 1.059], [0.159, -1.603, 0.517], [-1.285, -1.086, -0.301], [0.224, 2.879, 1.364], [1.482, 4.575, 0.279], [2.32, 4.317, -1.327], [0.627, 1.252, -2.26], [2.094, 0.85, -1.304], [2.153, 2.251, -2.428]],
 "forces": [[0.389, -0.897, -1.021], [-0.052, 0.059, -0.001], [0.914, 1.192, 1.82], [-5.652, 1.546, -0.941], [2.362, -0.778, -1.662], [-1.012, 0.401, 1.174], [-0.524, -1.242, -0.391], [-1.832, -1.182, 1.891], [3.147, 2.922, -0.553], [-1.881, 2.126, 0.661], [-0.514, -1.161, 2.139], [-3.024, -3.377, 0.678], [-0.036, -0.068, -0.094], [-0.309, -0.269, -0.205], [-0.051, 0.239, -0.108], [3.27, -0.29, -0.311], [0.863, -0.59, 1.074], [-0.348, -1.255, -1.253], [-0.13, -0.429, -0.746], [0.694, 0.498, -1.067], [2.045, 1.412, 1.263], [0.195, 0.303, -0.591], [1.483, 0.841, -1.755]]}

**C=C(/C=C/CC)CCl**

Energy above the relaxed shape: 9.389 eV

{"atoms": ["C", "C", "C", "C", "C", "C", "C", "Cl", "H", "H", "H", "H", "H", "H", "H", "H", "H", "H", "H"],
 "positions": [[2.449, 1.644, 1.083], [1.543, 0.598, 0.713], [0.701, 0.826, -0.168], [-0.396, -0.318, -0.519], [-1.44, -0.299, -1.699], [-2.695, -0.276, -1.018], [1.736, -0.785, 1.576], [0.227, -1.183, 2.67], [2.323, 2.373, 0.671], [3.168, 1.532, 2.011], [0.469, 1.503, -0.745], [-0.415, -1.319, -0.211], [-1.121, -0.843, -2.572], [-1.457, 0.994, -2.151], [-3.019, -1.372, -0.645], [-3.124, 0.344, -0.232], [-3.487, -0.162, -1.93], [1.667, -1.654, 0.991], [2.389, -0.874, 2.113]],
 "forces": [[2.202, -16.514, 9.716], [9.478, -1.341, 9.971], [-10.013, -11.301, -3.237], [2.952, 3.843, -1.95], [4.132, 7.604, 1.384], [-7.139, -4.68, -2.17], [-14.973, 3.158, -10.721], [1.022, 0.673, -0.562], [-1.858, 14.907, -7.958], [-1.524, 0.311, -2.303], [-1.32, 7.514, -5.119], [0.677, -1.135, 1.518], [-0.749, -0.782, 0.051], [0.629, -3.488, 0.869], [0.854, 2.016, -0.574], [1.437, 0.683, -0.138], [1.136, -0.152, 2.12], [0.135, -0.762, -1.333], [12.919, -0.555, 10.434]]}

**CN(/C=C/B(O)O)Cc1ccco1**

Energy above the relaxed shape: 10.700 eV

{"atoms": ["C", "N", "C", "C", "B", "O", "O", "C", "C", "C", "C", "C", "O", "H", "H", "H", "H", "H", "H", "H", "H", "H", "H", "H", "H"],
 "positions": [[-2.093, 0.285, 0.34], [-0.686, -0.179, 1.123], [0.372, 0.966, 0.835], [0.324, 2.061, 0.661], [1.499, 3.01, 0.68], [2.619, 2.665, 1.265], [1.706, 4.341, 0.394], [-0.373, -1.4, 1.125], [-0.211, -2.064, -0.234], [-0.89, -2.842, -1.011], [-0.302, -3.055, -2.222], [0.712, -2.223, -2.307], [0.589, -1.614, -1.035], [-1.83, 0.522, -0.572], [-2.743, -0.45, 0.673], [-2.292, 1.284, 0.828], [1.272, 0.467, 1.299], [-0.456, 2.634, 0.081], [3.111, 3.246, 1.248], [0.796, 4.592, -0.16], [-1.243, -1.817, 1.402], [0.555, -1.564, 1.61], [-1.641, -3.314, -0.424], [-0.597, -3.788, -3.005], [1.527, -2.188, -2.977]],
 "forces": [[3.331, 1.042, 7.244], [-2.877, 14.674, -2.832], [0.808, -27.568, 7.314], [-2.831, 24.521, -7.043], [1.243, 1.135, 1.154], [-11.26, -18.449, 1.87], [-6.19, 1.418, -3.821], [3.241, -6.535, -3.414], [-2.15, 0.416, 1.693], [-5.957, -5.014, 2.876], [-1.789, -3.085, -3.532], [-0.943, 0.747, 2.84], [11.683, 6.697, -4.471], [0.694, 0.072, -5.106], [-1.614, -1.192, -0.394], [-0.148, -1.245, -0.208], [-0.403, 0.694, -0.724], [-0.373, -0.991, 0.975], [14.171, 16.013, -0.223], [3.653, -0.171, 2.059], [-2.476, -2.928, 2.422], [0.592, -0.617, 1.346], [-1.297, -1.326, -0.918], [0.148, 0.721, 0.853], [0.743, 0.97, 0.044]]}

**COC[C@H]1NC(=O)[C@H]1[C@@H]1CO1**

Energy above the relaxed shape: 4.788 eV

{"atoms": ["C", "O", "C", "C", "N", "C", "O", "C", "C", "C", "O", "H", "H", "H", "H", "H", "H", "H", "H", "H", "H", "H"],
 "positions": [[-0.331, 3.231, 1.219], [-0.856, 2.307, 0.347], [-0.254, 1.08, 0.368], [-0.873, 0.117, -0.51], [-0.265, 0.455, -1.845], [0.097, -0.916, -2.194], [0.801, -1.194, -3.082], [-0.328, -1.272, -0.672], [0.888, -1.71, 0.288], [1.048, -3.176, 0.607], [0.309, -2.064, 1.468], [-0.759, 4.218, 1.104], [-0.721, 2.889, 2.208], [0.602, 3.245, 1.3], [-0.51, 0.604, 1.519], [0.725, 1.016, 0.553], [-1.989, 0.099, -0.566], [-0.32, 1.254, -2.597], [-1.051, -1.945, -0.849], [1.703, -1.148, 0.296], [0.158, -3.797, 0.281], [1.852, -3.456, 0.905]],
 "forces": [[-8.169, -0.451, 2.254], [-0.241, 0.492, -2.825], [-4.688, -1.711, 6.81], [-0.562, 0.898, -3.398], [-0.345, -0.688, -3.776], [-0.242, 5.622, 4.264], [0.988, -2.316, -2.278], [4.917, 0.382, -0.831], [-6.013, -3.04, -2.614], [-12.813, 5.474, -3.694], [1.657, -1.7, 1.53], [-0.003, 0.009, -0.66], [0.417, 0.419, 0.027], [8.045, 0.175, 0.063], [0.116, 0.886, -1.952], [4.228, 0.356, -0.812], [0.888, 0.46, 0.599], [-0.33, -1.774, 2.34], [-2.503, -2.936, 0.791], [3.431, 2.673, 0.025], [1.997, 0.379, 0.213], [9.225, -3.61, 3.921]]}

**OB(O)/C=C/c1ccc(F)cc1**

Energy above the relaxed shape: 0.393 eV

{"atoms": ["O", "B", "O", "C", "C", "C", "C", "C", "C", "F", "C", "C", "H", "H", "H", "H", "H", "H", "H", "H"],
 "positions": [[2.134, 0.311, -3.691], [1.913, -0.468, -2.616], [2.525, -1.617, -2.303], [0.916, 0.186, -1.58], [0.597, -0.498, -0.442], [-0.398, -0.069, 0.628], [-1.083, 1.167, 0.533], [-1.97, 1.517, 1.508], [-2.097, 0.717, 2.611], [-2.966, 1.058, 3.596], [-1.398, -0.501, 2.764], [-0.533, -0.857, 1.734], [2.765, -0.103, -4.362], [3.147, -1.935, -2.948], [0.391, 1.11, -1.825], [1.085, -1.44, -0.205], [-0.994, 1.786, -0.348], [-2.541, 2.448, 1.472], [-1.529, -1.1, 3.585], [0.046, -1.767, 1.843]],
 "forces": [[1.734, -0.844, -2.626], [-0.974, 1.636, 1.391], [0.231, -0.934, 0.188], [-0.289, -1.449, 0.68], [-0.824, 1.122, 0.277], [1.512, 1.031, -2.319], [0.356, -1.21, -0.662], [-0.638, 1.319, 0.447], [0.028, -1.835, 1.306], [0.293, 0.071, -0.418], [-0.246, 2.445, -2.153], [-0.298, -0.605, 1.162], [-1.344, 1.003, 1.372], [0.234, -0.165, -0.195], [0.237, -0.165, 0.086], [0.052, 0.085, -0.238], [0.166, -0.027, 0.038], [0.185, -0.348, -0.055], [-0.351, -1.177, 1.904], [-0.065, 0.045, -0.183]]}